## Tautomers, computed (gas phase, 298.15 K, ±2 kJ/mol)

tautomer A: tautomer B, ΔH (A to B) (kJ/mol), ΔG (A to B) (kJ/mol)
O=C(CCCl)c1ccco1: OC(=CCCl)c1ccco1, 41.0, 42.9
Cc1nc(C2CC2)cs1: C=C1NC(C2CC2)=CS1, 91.1, 92.5
CC(C)CC(CC=O)[N+](=O)[O-]: CC(C)CC(C=CO)=[N+]([O-])O, 55.9, 55.9
CC(C)CC(CC=O)[N+](=O)[O-]: CC(C)CC(CC=O)=[N+]([O-])O, 39.8, 37.6
CC(C)CC(CC=O)[N+](=O)[O-]: CC(C)CC(C=CO)[N+](=O)[O-], 21.5, 24.3
O=C(Nc1cnns1)NC1CCCN1: OC(=NC1CCCN1)Nc1cnns1, 51.4, 51.7
O=C(Nc1cnns1)NC1CCCN1: OC(=Nc1cnns1)NC1CCCN1, 65.2, 65.9
O=C(Nc1cnns1)NC1CCCN1: OC(=NC1CCCN1)N=c1cn[nH]s1, 79.1, 80.1
O=C(Nc1cnns1)NC1CCCN1: O=C(N=c1cn[nH]s1)NC1CCCN1, 24.0, 22.8
CC(=O)OCC(=O)OCN: C=C(O)OCC(=O)OCN, 113.5, 115.7
CC(=O)OCC(=O)OCN: C=C(O)OC=C(O)OCN, 230.8, 235.0
CC(=O)OCC(=O)OCN: CC(=O)OC=C(O)OCN, 106.1, 109.1
CSCC(C)OC(=O)CC(F)F: CSCC(C)OC(O)=CC(F)F, 106.6, 104.1